# Computed enthalpies of homolysis (isolated molecules, 298.15 K, ±0.5 kcal/mol)

## FCC#CCC(F)(F)F

| bond | radicals formed | enthalpy of homolysis (kcal/mol) |
| --- | --- | --- |
| C-F | FCC#CC[C](F)F + fluorine atom ([F]) | 127.7 |
| C-C | [C]#CCF + [CH2]C(F)(F)F | 126.0 |
| C-C | [CH2]F + [C]#CCC(F)(F)F | 123.8 |
| C-F | fluorine atom ([F]) + [CH2]C#CCC(F)(F)F | 97.8 |
| C-H | FCC#C[CH]C(F)(F)F + hydrogen atom ([H]) | 92.2 |
| C-H | F[CH]C#CCC(F)(F)F + hydrogen atom ([H]) | 89.2 |
| C-C | [CH2]C#CCF + F[C](F)F | 87.5 |

## FCC#CCC1CC1

| bond | radicals formed | enthalpy of homolysis (kcal/mol) |
| --- | --- | --- |
| C-C | [CH2]F + [C]#CCC1CC1 | 122.9 |
| C-C | [C]#CCF + [CH2]C1CC1 | 122.7 |
| C-H | FCC#CCC1[CH]C1 + hydrogen atom ([H]) | 108.8 |
| C-H | FCC#CC[C]1CC1 + hydrogen atom ([H]) | 107.0 |
| C-F | fluorine atom ([F]) + [CH2]C#CCC1CC1 | 97.7 |
| C-H | F[CH]C#CCC1CC1 + hydrogen atom ([H]) | 88.6 |
| C-C | [CH2]C#CCF + [CH]1CC1 | 87.4 |
| C-H | FCC#C[CH]C1CC1 + hydrogen atom ([H]) | 85.8 |

## FCC#CCF

| bond | radicals formed | enthalpy of homolysis (kcal/mol) |
| --- | --- | --- |
| C-C | [CH2]F + [C]#CCF | 123.1 |
| C-F | fluorine atom ([F]) + [CH2]C#CCF | 97.0 |
| C-H | F[CH]C#CCF + hydrogen atom ([H]) | 88.1 |

## FCC#CCc1ccccc1

| bond | radicals formed | enthalpy of homolysis (kcal/mol) |
| --- | --- | --- |
| C-C | [CH2]F + [C]#CCc1ccccc1 | 122.9 |
| C-H | FCC#CCc1cc[c]cc1 + hydrogen atom ([H]) | 113.0 |
| C-H | FCC#CCc1[c]cccc1 + hydrogen atom ([H]) | 112.8 |
| C-H | FCC#CCc1c[c]ccc1 + hydrogen atom ([H]) | 112.7 |
| C-C | [C]#CCF + benzyl radical ([CH2]c1ccccc1) | 112.4 |
| C-F | fluorine atom ([F]) + [CH2]C#CCc1ccccc1 | 97.5 |
| C-C | [CH2]C#CCF + phenyl radical ([c]1ccccc1) | 90.6 |
| C-H | F[CH]C#CCc1ccccc1 + hydrogen atom ([H]) | 88.4 |
| C-H | FCC#C[CH]c1ccccc1 + hydrogen atom ([H]) | 78.8 |

## FCC#Cc1ccc(C(F)(F)F)cc1

| bond | radicals formed | enthalpy of homolysis (kcal/mol) |
| --- | --- | --- |
| C-C | [C]#CCF + FC(F)(F)c1cc[c]cc1 | 140.2 |
| C-C | [CH2]F + [C]#Cc1ccc(C(F)(F)F)cc1 | 121.8 |
| C-F | FCC#Cc1ccc([C](F)F)cc1 + fluorine atom ([F]) | 117.4 |
| C-H | FCC#Cc1[c]cc(C(F)(F)F)cc1 + hydrogen atom ([H]) | 114.7 |
| C-H | FCC#Cc1c[c]c(C(F)(F)F)cc1 + hydrogen atom ([H]) | 114.4 |
| C-C | FCC#Cc1cc[c]cc1 + F[C](F)F | 110.3 |
| C-F | fluorine atom ([F]) + [CH2]C#Cc1ccc(C(F)(F)F)cc1 | 94.7 |
| C-H | F[CH]C#Cc1ccc(C(F)(F)F)cc1 + hydrogen atom ([H]) | 86.2 |

## FCCC#COc1ccccc1

| bond | radicals formed | enthalpy of homolysis (kcal/mol) |
| --- | --- | --- |
| C-C | [CH2]CF + [C]#COc1ccccc1 | 117.4 |
| C-H | FCCC#COc1[c]cccc1 + hydrogen atom ([H]) | 114.6 |
| C-H | FCCC#COc1cc[c]cc1 + hydrogen atom ([H]) | 113.6 |
| C-F | fluorine atom ([F]) + [CH2]CC#COc1ccccc1 | 113.5 |
| C-H | FCCC#COc1c[c]ccc1 + hydrogen atom ([H]) | 112.9 |
| C-H | F[CH]CC#COc1ccccc1 + hydrogen atom ([H]) | 100.4 |
| C-O | [C]#CCCF + phenoxy radical ([O]c1ccccc1) | 91.9 |
| C-H | FC[CH]C#COc1ccccc1 + hydrogen atom ([H]) | 89.8 |
| C-C | [CH2]F + [CH2]C#COc1ccccc1 | 80.3 |
| C-O | [O]C#CCCF + phenyl radical ([c]1ccccc1) | 66.3 |

## Fc1ccc(C#CCOC(F)(F)F)cc1

| bond | radicals formed | enthalpy of homolysis (kcal/mol) |
| --- | --- | --- |
| C-C | Fc1cc[c]cc1 + [C]#CCOC(F)(F)F | 141.4 |
| C-F | F[C](F)OCC#Cc1ccc(F)cc1 + fluorine atom ([F]) | 127.4 |
| C-F | fluorine atom ([F]) + FC(F)(F)OCC#Cc1cc[c]cc1 | 126.4 |
| C-C | [C]#Cc1ccc(F)cc1 + [CH2]OC(F)(F)F | 118.8 |
| C-H | Fc1[c]cc(C#CCOC(F)(F)F)cc1 + hydrogen atom ([H]) | 115.5 |
| C-H | Fc1c[c]c(C#CCOC(F)(F)F)cc1 + hydrogen atom ([H]) | 114.3 |
| C-O | [O]CC#Cc1ccc(F)cc1 + F[C](F)F | 103.8 |
| C-H | Fc1ccc(C#C[CH]OC(F)(F)F)cc1 + hydrogen atom ([H]) | 85.4 |
| C-O | [CH2]C#Cc1ccc(F)cc1 + [O]C(F)(F)F | 80.4 |

## Fc1ccc(C#CCOc2ccccc2)cc1

| bond | radicals formed | enthalpy of homolysis (kcal/mol) |
| --- | --- | --- |
| C-C | Fc1cc[c]cc1 + [C]#CCOc1ccccc1 | 141.0 |
| C-F | fluorine atom ([F]) + C(#Cc1cc[c]cc1)COc1ccccc1 | 126.6 |
| C-C | [C]#Cc1ccc(F)cc1 + [CH2]Oc1ccccc1 | 117.6 |
| C-H | Fc1[c]cc(C#CCOc2ccccc2)cc1 + hydrogen atom ([H]) | 115.3 |
| C-H | Fc1c[c]c(C#CCOc2ccccc2)cc1 + hydrogen atom ([H]) | 114.2 |
| C-H | Fc1ccc(C#CCOc2cc[c]cc2)cc1 + hydrogen atom ([H]) | 113.7 |
| C-H | Fc1ccc(C#CCOc2[c]cccc2)cc1 + hydrogen atom ([H]) | 112.5 |
| C-H | Fc1ccc(C#CCOc2c[c]ccc2)cc1 + hydrogen atom ([H]) | 112.4 |
| C-O | [O]CC#Cc1ccc(F)cc1 + phenyl radical ([c]1ccccc1) | 102.3 |
| C-H | Fc1ccc(C#C[CH]Oc2ccccc2)cc1 + hydrogen atom ([H]) | 83.5 |
| C-O | [CH2]C#Cc1ccc(F)cc1 + phenoxy radical ([O]c1ccccc1) | 50.2 |